Calculated proton affinities (isolated molecules, 298.15 K, machine-learned potential, ±2 kJ/mol)

CC(C)N1CCCC1=O:

ion formed: atom, proton affinity (kJ/mol)
- CC(C)N1CCCC1=[OH+]: O, 922.4

CC1CC(=O)N(C#N)C1:

- CC1CC(=O)N(C#[NH+])C1: N, 827.0
- CC1CC(=[OH+])N(C#N)C1: O, 819.1

CC1CC(=O)N(C(C)(C)C)C1:

- CC1CC(=[OH+])N(C(C)(C)C)C1: O, 927.7

CC1CC(=O)N(C(F)(F)F)C1:

- CC1CC(=[OH+])N(C(F)(F)F)C1: O, 849.1